**Interaction energies of CC#CCCC and CC#N, C···C (calculated, gas phase, molecules kept rigid in the shapes that they have in contact, zero with the same shapes far apart, ±0.004 eV)**

distance (Å): energy (eV)
- 3.29: -0.079
- 3.49: -0.152
- 3.69: -0.168
- 3.89: -0.159
- 4.09: -0.140
- 4.39: -0.108
- 4.69: -0.081
- 5.19: -0.049
- 5.69: -0.030
- 6.69: -0.013
- 7.69: -0.006
- 9.69: -0.001